**Isomers (computed, isolated molecules, 298.15 K, from a machine-learned potential, ±1.1 kJ/mol)**

C8H11NO

isomer                    ΔH relative to the lowest isomer listed (kJ/mol)
NC[C@@H]1C[C@@H]1c1ccco1  0.0
NC[C@@H]1C[C@H]1c1ccco1   2.2

C15H17N3O2S2

isomer                                            ΔH relative to the lowest isomer listed (kJ/mol)
O=C(N[C@@H]1CC[C@@H]2CCCS[C@H]2S1)c1cc2oncc2cn1   0.0
O=C(N[C@@H]1CC[C@H]2CCCS[C@H]2S1)c1cc2oncc2cn1    1.7
O=C(N[C@@H]1CC[C@H]2CCCS[C@@H]2S1)c1cc2oncc2cn1   1.8
O=C(N[C@@H]1CC[C@@H]2CCCS[C@@H]2S1)c1cc2oncc2cn1  14.0